**Computed bonds broken and formed (isolated molecules, 298.15 K, bond dissociation enthalpies in kcal/mol, ±0.5 kcal/mol)**

SN1CCN(Cl)CC1 + ammonia, N → NCl + SN1CCNCC1; broken Cl-N in SN1CCN(Cl)CC1 57.9, N-H in ammonia, N 107.2; formed Cl-N in NCl 61.3, N-H in SN1CCNCC1 93.4; ΔH 165.1 - 154.7 = 10.4 kcal/mol

C#CC1CN(F)CCO1 + hydrogen, [H][H] → FN1CCOCC1 + acetylene, C#C; broken C-C in C#CC1CN(F)CCO1 119.5, H-H in hydrogen, [H][H] 104.1; formed C-H in FN1CCOCC1 97.3, C-H in acetylene, C#C 133.2; ΔH 223.6 - 230.5 = -6.9 kcal/mol